# Electron affinities of radicals, calculated (gas phase, 298.15 K, ±0.018 eV)

radical	anion	electron affinity (eV)
C=C[N]C(=O)O	C=C[N-]C(=O)O	2.665
C=CNC([O])=O	C=CNC(=O)[O-]	3.736
C=CN(N)C([O])=O	C=CN(N)C(=O)[O-]	3.883